Computed heats of reaction (isolated molecules, 298.15 K, ±0.8 kcal/mol):

| reaction | ΔH (kcal/mol) | Gibbs energy of reaction (kcal/mol) |
| --- | --- | --- |
| CS(=O)(=O)c1c[nH]c2cc(Br)ccc12 + nitric acid, O[N+](=O)[O-] ⇌ CS(=O)(=O)c1c[nH]c2cc(Br)cc([N+](=O)[O-])c12 + water, O | -24.1 | -22.0 |
| CS(=O)(=O)c1c[nH]c2cc(Br)ccc12 + chlorine, ClCl ⇌ O=S(=O)(CCl)c1c[nH]c2cc(Br)ccc12 + hydrogen chloride, Cl | -23.7 | -22.8 |
| CS(=O)(=O)c1c[nH]c2cc(Br)ccc12 + hydrogen chloride, Cl ⇌ CS(=O)(=O)c1c[nH]c2cc(Cl)ccc12 + hydrogen bromide, Br | 1.1 | 1.1 |
| CS(=O)(=O)c1c[nH]c2cc(Br)ccc12 + chlorine, ClCl ⇌ CS(=O)(=O)c1c[nH]c2cc(Br)c(Cl)cc12 + hydrogen chloride, Cl | -26.3 | -25.5 |